Enthalpies of homolysis (computed, gas phase, 298.15 K, ±1.9 kJ/mol)

NC(=O)COB(O)O:

| bond | radicals formed | enthalpy of homolysis (kJ/mol) |
| --- | --- | --- |
| C-C | N[C]=O + [CH2]OB(O)O | 358.0 |
| C-H | NC(=O)[CH]OB(O)O + [H] (hydrogen atom) | 375.8 |
| C-O | [CH2]C(N)=O + [O]B(O)O | 391.0 |
| C-N | [NH2] (amino radical) + O=[C]COB(O)O | 419.1 |
| N-H | [NH]C(=O)COB(O)O + [H] (hydrogen atom) | 478.6 |
| O-H | NC(=O)COB([O])O + [H] (hydrogen atom) | 500.8 |
| B-O | NC(=O)C[O] + O[B]O | 565.2 |
| B-O | NC(=O)CO[B]O + [OH] (hydroxyl radical) | 620.4 |

FCC1CN1:

| bond | radicals formed | enthalpy of homolysis (kJ/mol) |
| --- | --- | --- |
| N-H | FCC1C[N]1 + [H] (hydrogen atom) | 399.3 |
| C-H | F[CH]C1CN1 + [H] (hydrogen atom) | 407.8 |
| C-C | [CH2]F + [CH]1CN1 | 410.3 |
| C-H | FC[C]1CN1 + [H] (hydrogen atom) | 433.1 |
| C-H | FCC1[CH]N1 + [H] (hydrogen atom) | 437.4 |
| C-F | [F] (fluorine atom) + [CH2]C1CN1 | 457.2 |

C=CCc1ccccn1 (2-allylpyridine):

| bond | radicals formed | enthalpy of homolysis (kJ/mol) |
| --- | --- | --- |
| C-H | C=C[CH]c1ccccn1 + [H] (hydrogen atom) | 336.9 |
| C-C | [CH2]C=C (allyl radical) + [c]1ccccn1 | 353.4 |
| C-C | [CH]=C (vinyl radical) + [CH2]c1ccccn1 | 373.9 |
| C-H | C=CCc1ccc[c]n1 + [H] (hydrogen atom) | 448.8 |
| C-H | C=[C]Cc1ccccn1 + [H] (hydrogen atom) | 452.1 |
| C-H | [CH]=CCc1ccccn1 + [H] (hydrogen atom) | 464.1 |
| C-H | C=CCc1c[c]ccn1 + [H] (hydrogen atom) | 467.9 |
| C-H | C=CCc1[c]cccn1 + [H] (hydrogen atom) | 472.8 |
| C-H | C=CCc1cc[c]cn1 + [H] (hydrogen atom) | 474.8 |